Bonds broken and formed, computed (gas phase, 298.15 K, bond dissociation enthalpies in kJ/mol, from a machine-learned potential, ±2 kJ/mol)

N=CCc1ccc(F)cc1 + [H][H] -> C=N + Cc1ccc(F)cc1: ΔH -18.6 kJ/mol
  broken: C-C in N=CCc1ccc(F)cc1 322.2, H-H in [H][H] 435.4
  formed: C-H in C=N 401.1, C-H in Cc1ccc(F)cc1 375.1